House of single atoms of C and F, C8F8, computed

Start (Å):
F (-2.85, 0.06, 0.06); C (-1.45, -0.05, 0.10); F (-0.15, 0.07, 0.00); C (1.02, 0.02, 0.01); F (2.48, -0.07, -0.04); C (2.92, 0.95, -0.09); F (2.81, 2.14, 0.01); C (2.83, 3.53, 0.03); F (1.97, 4.55, 0.09); C (1.04, 5.43, 0.07); F (0.11, 6.41, 0.02); C (-0.67, 5.73, -0.00); F (-1.80, 4.78, -0.05); C (-2.60, 3.86, -0.07); F (-2.85, 2.53, -0.02); C (-2.72, 1.39, 0.16)

Relaxed: C3F3, C3F2, CF2 and CF
Energy released: 1636 kcal/mol, ±2%

Relaxed positions (Å):
F -3.67 -0.65 -0.69
C -1.76 0.61 -0.28
F 0.47 1.33 -0.81
C -0.50 0.68 -0.24
F 2.64 -0.92 -0.33
C 3.32 0.16 -0.54
F 3.25 0.82 0.58
C 1.70 4.77 0.24
F 2.06 3.56 0.16
C 1.31 5.92 0.25
F 0.27 7.81 -0.30
C 1.11 7.29 0.57
F -2.00 4.83 0.77
C -1.33 4.01 0.06
F -3.79 0.85 0.85
C -3.01 0.27 -0.04

Snake of single atoms of S and Zn, Zn2S10

Start (Å):
Zn 0.01 -0.05 0.11
S 1.32 1.99 -0.07
S 2.97 3.03 0.04
S 4.90 1.57 -0.05
S 6.15 -0.31 -0.04
Zn 7.64 -2.27 -0.06
S 9.61 -3.24 0.01
S 11.11 -1.42 -0.04
S 12.30 0.56 0.00
S 13.74 2.49 -0.03
S 15.91 2.77 -0.01
S 17.31 1.06 0.04

Relaxed: ZnS6, S4 and Zn
Energy released: 8.2 eV, ±2%

Relaxed positions (Å):
Zn 4.81 -2.66 0.82
S 6.46 0.42 -1.31
S 6.21 2.03 -0.17
S 6.93 1.76 1.74
S 7.56 -0.10 2.06
Zn 7.89 -0.88 -0.07
S 8.58 -2.97 -0.65
S 10.04 -1.59 -0.92
S 9.80 2.05 -0.44
S 9.99 3.93 -0.26
S 12.88 2.88 -0.39
S 11.81 1.31 -0.52

Heated to 2200 K, 1.5 ps at each temperature: Zn2S6 and 2 S2

Table of single atoms of S, S22

Start (Å):
S -4.55 -2.98 0.04
S -2.35 -2.92 -0.16
S -0.22 -3.02 -0.01
S 1.81 -2.96 0.03
S 4.02 -2.93 0.00
S 4.41 -1.26 0.15
S 4.49 0.92 0.04
S 4.43 2.92 0.01
S 2.34 3.01 -0.09
S 0.21 2.90 0.01
S -1.84 2.98 0.01
S -3.94 2.89 0.03
S -4.46 1.23 0.04
S -4.41 -0.78 0.06
S -4.57 -2.97 -2.18
S -4.41 -2.93 -4.41
S -4.43 3.07 -2.26
S -4.51 2.85 -4.52
S 4.52 -3.03 -2.16
S 4.58 -3.12 -4.47
S 4.54 3.03 -2.16
S 4.46 2.96 -4.49

Relaxed: 3 S4, 2 S3 and 2 S2
Energy released: 1937 kJ/mol, ±2%

Relaxed positions (Å):
S -4.19 -3.23 -0.08
S -2.33 -2.82 -0.26
S 0.49 -2.16 -2.35
S 2.05 -1.77 -1.34
S 4.26 -2.36 1.71
S 5.33 -1.35 0.51
S 4.89 1.93 -1.20
S 3.81 2.49 0.29
S 2.64 1.18 1.03
S -0.67 0.35 0.20
S -0.93 2.15 0.76
S -3.02 2.48 0.61
S -3.76 0.83 0.01
S -5.43 -2.04 -0.93
S -2.47 -0.48 -2.98
S -3.11 -2.01 -3.95
S -3.26 1.22 -3.82
S -2.54 2.77 -2.92
S 3.49 -1.18 -2.79
S 2.61 -1.32 -4.46
S 1.24 1.70 -2.57
S 1.03 3.48 -1.96

Heated to 2200 K, 1.5 ps at each temperature: S7, S3 and 6 S2

Tree of single atoms of F and Li, Li6F6

Start (Å):
F 0.05 0.00 0.05
Li 0.05 1.75 -0.03
F 0.05 3.53 0.08
Li -0.03 5.08 0.04
F 0.09 6.87 -0.02
Li 0.09 8.55 0.01
F -3.73 3.65 -0.10
Li -1.81 2.89 0.04
F 1.81 3.07 0.06
Li 3.73 3.69 -0.07
F -2.43 6.65 0.05
Li 2.49 6.70 0.09

Relaxed: Li6F6
Energy released: 16.0 eV, ±2%